**Conformers of N#Cc1conc1OC(=O)[C@@H]1C[C@H](B(O)O)CO1, calculated (isolated molecules, atoms numbered as in the SMILES, hydrogens last, ±0.4 kJ/mol)**

conformer,shape,energy above the lowest (kJ/mol)
1,N6-C7-O8-C9 132°; C7-O8-C9-O10 4°; O8-C9-C11-C12 -75°; C12-C13-B14-O15 -149°; C13-B14-O15-H24 172°; hydrogen bond O16-H···N1 2.26 Å,0.00
2,N6-C7-O8-C9 127°; C7-O8-C9-O10 -14°; O8-C9-C11-C12 -76°; C12-C13-B14-O15 139°; C13-B14-O15-H24 -2°; hydrogen bond O16-H···N1 2.07 Å,5.29
3,N6-C7-O8-C9 118°; C7-O8-C9-O10 -8°; O8-C9-C11-C12 -81°; C12-C13-B14-O15 -83°; C13-B14-O15-H24 175°,8.89
4,N6-C7-O8-C9 -119°; C7-O8-C9-O10 15°; O8-C9-C11-C12 122°; C12-C13-B14-O15 -47°; C13-B14-O15-H24 1°; hydrogen bond O15-H···N1 2.04 Å,9.80
5,N6-C7-O8-C9 122°; C7-O8-C9-O10 -4°; O8-C9-C11-C12 84°; C12-C13-B14-O15 131°; C13-B14-O15-H24 0°,11.17